**Calculated conformers of N#C[C@@H](O)[C@H](O)Cc1ccc(F)cc1 (gas phase, atoms numbered as in the SMILES, hydrogens last, ±0.4 kJ/mol)**

conformer: shape, relative energy (kJ/mol)
1: C2-C3-O4-H16 74°; C2-C3-C5-O6 -65°; C3-C5-O6-H18 74°; C3-C5-C7-C8 -60°; C5-C7-C8-C9 98°, 0.0
2: C2-C3-O4-H16 -70°; C2-C3-C5-O6 179°; C3-C5-O6-H18 51°; C3-C5-C7-C8 51°; C5-C7-C8-C9 74°, 2.2
3: C2-C3-O4-H16 166°; C2-C3-C5-O6 -176°; C3-C5-O6-H18 178°; C3-C5-C7-C8 178°; C5-C7-C8-C9 84°; hydrogen bond O4-H···O6 2.16 Å, 3.4
4: C2-C3-O4-H16 49°; C2-C3-C5-O6 -180°; C3-C5-O6-H18 44°; C3-C5-C7-C8 51°; C5-C7-C8-C9 -104°; hydrogen bond O6-H···O4 2.26 Å, 4.4
5: C2-C3-O4-H16 74°; C2-C3-C5-O6 -70°; C3-C5-O6-H18 -172°; C3-C5-C7-C8 175°; C5-C7-C8-C9 81°; hydrogen bond O4-H···O6 2.20 Å, 4.4